Calculated heats of reaction (gas phase, 298.15 K, ±0.8 kcal/mol)

reaction: heat of reaction (kcal/mol)
- CC#CC(O)C(=O)CC1CCC1 + C#N ⇌ CC#CC(O)C(O)(C#N)CC1CCC1: -12.1
- CC#CC(O)C(=O)CC1CCC1 + CO ⇌ CC#CC(O)C(O)(CC1CCC1)OC: -9.6
- CC#CC(O)C(=O)CC1CCC1 + [H][H] ⇌ CC#CC(O)C(=O)CC(C)CC: -35.2
- CC#CC(O)C(=O)CC1CCC1 + C ⇌ C#CC(O)C(=O)CC1CCC1 + CC: 7.6
- CN(C)CC(=O)NCCc1ccccc1 + C ⇌ CC(=O)NCCc1ccccc1 + CN(C)C: 5.9
- CN(C)CC(=O)NCCc1ccccc1 + C ⇌ CCN(C)C + O=CNCCc1ccccc1: 11.4
- CN(C)CC(=O)NCCc1ccccc1 + ClCl ⇌ CN(C)CC(=O)NCCc1ccccc1Cl + Cl: -30.5
- CN(C)CC(=O)NCCc1ccccc1 + O[N+](=O)[O-] ⇌ CN(C)CC(=O)NCCc1cccc([N+](=O)[O-])c1 + O: -31.6